Torsional profiles, calculated (gas phase, the rest relaxed at each angle, atoms numbered as in the SMILES, hydrogens last, from a machine-learned potential, ±0.4 kJ/mol)

CC(O)(C#N)C#N:

C1-C2-O3-H11 angle (degrees),energy (kJ/mol)
0,12
15,11
30,10
45,8
60,8
75,8
90,9
105,10
120,9
135,7
150,4
165,1
180,0
195,1
210,4
225,7
240,9
255,10
270,9
285,8
300,8
315,8
330,10
345,11

O=C1OC[C@@H]1[C@@H]1CO1:

C4-C5-C6-C7 angle (degrees),energy (kJ/mol)
0,14
15,7
30,1
45,0
60,3
75,7
90,10
105,10
120,7
135,4
150,1
165,1
180,2
195,5
210,9
225,10
240,9
255,7
270,7
285,9
300,12
315,17
330,21
345,20

ClC[N@@]1C[C@@H]1c1ccccc1:

C4-C5-C6-C7 angle (degrees),energy (kJ/mol)
0,8
15,10
30,10
45,9
60,8
75,6
90,4
105,2
120,0
135,0
150,2
165,5
180,8
195,10
210,10
225,9
240,8
255,6
270,4
285,2
300,0
315,0
330,2
345,5

COC[C@@H]1C=CC2=CC=C[C@@H]21:

O2-C3-C4-C5 angle (degrees),energy (kJ/mol)
0,25
15,23
30,16
45,10
60,8
75,13
90,22
105,30
120,33
135,28
150,18
165,7
180,1
195,1
210,6
225,12
240,15
255,13
270,7
285,2
300,0
315,4
330,11
345,20

[SiH3]CC=C=Cc1ccncc1:

Si1-C2-C3-C4 angle (degrees),energy (kJ/mol)
0,2
15,3
30,4
45,5
60,4
75,2
90,1
105,0
120,1
135,3
150,7
165,11
180,13
195,11
210,7
225,3
240,1
255,0
270,1
285,2
300,4
315,5
330,4
345,3